## Vibrations (calculated, gas phase, harmonic)

### C=CO[C@@H](/C=C/O)C1CCC1, C9H14O2

Frequencies (harmonic, cm-1): 38, 55, 74, 91, 109, 141, 186, 209, 278, 334, 379, 393, 414, 457, 574, 598, 662, 700, 785, 802, 844, 846, 914, 920, 938, 964, 969, 971, 990, 1057, 1080, 1102, 1128, 1162, 1166, 1204, 1218, 1221, 1258, 1260, 1262, 1275, 1289, 1316, 1335, 1342, 1348, 1401, 1430, 1440, 1483, 1491, 1518, 1695, 1720, 2992, 3052, 3056, 3064, 3069, 3117, 3126, 3137, 3145, 3162, 3177, 3196, 3274, 3821
Zero-point energy: 134.7 kcal/mol
Entropy at 298.15 K (vibrations below 60 cm^-1 counted as 60): 458.3 J/(mol K)
Rotational constants (GHz): 1.081, 0.813, 0.485

### COC(=O)[C@@H]1CCC[C@H]2CCC[C@H]2C1, C12H20O2

Frequencies (harmonic, cm-1): 31, 46, 75, 112, 152, 161, 176, 213, 241, 273, 304, 346, 368, 382, 424, 457, 504, 554, 591, 637, 665, 754, 796, 804, 843, 854, 863, 890, 911, 922, 959, 970, 997, 1016, 1022, 1046, 1053, 1059, 1093, 1099, 1119, 1162, 1185, 1192, 1201, 1207, 1214, 1228, 1231, 1250, 1274, 1278, 1288, 1314, 1326, 1338, 1341, 1352, 1360, 1373, 1382, 1392, 1402, 1405, 1422, 1477, 1482, 1487, 1496, 1496, 1498, 1502, 1508, 1509, 1518, 1788, 3010, 3021, 3021, 3028, 3032, 3038, 3041, 3044, 3048, 3052, 3062, 3062, 3083, 3086, 3087, 3088, 3092, 3108, 3143, 3176
Zero-point energy: 193.0 kcal/mol
Entropy at 298.15 K (vibrations below 60 cm^-1 counted as 60): 479.1 J/(mol K)
Rotational constants (GHz): 1.054, 0.531, 0.407